Computed bond dissociation enthalpies (gas phase, 298.15 K, ±2 kJ/mol)

c1cc2c(cn1)CCN2:

bond	radicals formed	bond dissociation enthalpy (kJ/mol)
C-H	[CH]1CNc2ccncc21 + [H]	359
N-H	c1cc2c(cn1)CC[N]2 + [H]	368
C-H	[CH]1Cc2cnccc2N1 + [H]	380
C-H	[c]1cc2c(cn1)CCN2 + [H]	447
C-H	[c]1nccc2c1CCN2 + [H]	448
C-H	[c]1cncc2c1NCC2 + [H]	476

c1cc2c(cn1)CCO2:

bond	radicals formed	bond dissociation enthalpy (kJ/mol)
C-H	[CH]1COc2ccncc21 + [H]	361
C-H	[CH]1Cc2cnccc2O1 + [H]	398
C-H	[c]1cc2c(cn1)CCO2 + [H]	448
C-H	[c]1nccc2c1CCO2 + [H]	449
C-H	[c]1cncc2c1OCC2 + [H]	482